**Geometry, calculated (isolated molecules, Å, at the energy minimum)**

25
C11H14
H -3.1456 -0.8168 1.5113
C -0.9480 -0.9637 1.5851
H -0.6767 -1.7156 -1.8059
H -1.6179 -0.4279 -1.0714
H -0.9000 -1.6110 2.4644
H -3.3262 1.5902 1.7184
C 0.4893 -0.1165 -1.0084
H -1.6237 -2.5314 0.2729
H -0.1181 -0.2583 1.6597
H 3.6129 2.1955 -1.0366
H 1.8982 -1.7239 -1.2070
C 0.3534 1.2668 -0.9085
C 1.4706 2.0976 -0.9187
H -0.6370 1.6942 -0.8197
C 2.8928 0.1729 -1.1320
H 3.8795 -0.2597 -1.2238
C 1.7743 -0.6512 -1.1223
C -2.3598 1.1071 1.7066
C -0.7859 -1.8326 0.3368
C -2.2448 -0.2161 1.5997
C 2.7441 1.5528 -1.0282
H 1.3445 3.1687 -0.8417
H 0.1195 -2.4346 0.4368
H -1.4842 1.7376 1.7941
C -0.7110 -1.0242 -0.9615

Structure: C=CCCCc1ccccc1

51
C19H29OPS
H -0.2666 1.4831 -6.1811
C 0.8667 0.5497 -1.5648
H 3.9043 -0.5655 0.6252
C -2.9690 0.5045 2.0901
C -0.8099 0.0421 -3.1723
C 2.8863 -1.9494 1.9444
H 0.3249 -1.6734 -0.1013
H -1.5685 -0.2059 4.5448
C 1.2382 -1.1919 0.2450
C -0.7598 0.8934 -5.4209
C -1.9481 0.2415 -5.7116
H -0.7425 4.6464 1.3508
H 1.9417 0.5152 2.5132
H -3.9166 -0.0083 2.2533
H -2.3874 0.3191 -6.6953
H 2.7180 -1.4274 -1.3833
C 1.1287 -0.2135 2.6060
H -2.6085 -1.5946 4.1698
H 0.7634 1.6231 -1.7443
H 2.3116 -2.9014 -0.5221
H 2.8957 -3.0308 2.0887
H 0.7457 1.3164 -3.9538
C -2.0063 -0.6196 -3.4585
C -0.1804 0.8009 -4.1552
H 1.6841 0.1717 -2.1830
C -0.1639 0.4492 2.1421
C -0.9443 3.5799 1.2839
H 0.7409 -2.2382 2.0693
C 1.1293 0.3049 -0.0874
H -0.8602 -1.7987 4.2027
H -3.4937 -1.0341 -4.9320
H -1.3073 3.2308 2.2487
H -2.8487 1.2757 2.8541
S 0.6028 2.7803 0.8330
H -0.8774 1.0424 0.1717
H -0.4281 1.2549 2.8344
H 4.4696 -2.2211 0.4463
P -1.6075 -0.7308 2.1391
C 0.0554 1.0459 0.7406
H -3.0154 0.9781 1.1099
H -2.4711 -1.2054 -2.6781
H -1.7018 3.4082 0.5214
C 1.4352 -1.4504 1.7691
H 1.0752 -0.4810 3.6627
C 3.5863 -1.6107 0.6294
C 2.4806 -1.8294 -0.3993
H 3.3676 -1.5009 2.8141
H 2.0990 0.7700 0.1292
O -0.3399 -0.1178 -1.9069
C -1.6606 -1.1094 3.9379
C -2.5681 -0.5178 -4.7196

Structure: CS[C@H]1[C@H](COc2ccccc2)[C@H]2CCC[C@H]2C[C@@H]1P(C)C

51
C19H29OPS
H 2.1727 -2.0147 3.0836
H 0.2546 0.9631 2.3129
H -3.0092 -1.9218 1.6597
C -1.8657 2.6470 -2.5817
C 2.8254 -2.1566 -3.3611
C 1.5198 -1.7828 2.2452
C 0.2867 1.0599 0.1620
H -1.3157 1.3634 3.8223
S 2.3181 -0.4598 1.3148
C -0.9892 1.6186 -3.3353
H 0.9762 1.9133 0.1865
H -4.2421 -1.1351 5.6996
H 0.1593 -0.8612 -2.6167
H 0.5472 -1.4739 2.6219
H 5.1245 -2.2670 -1.5405
H 1.4116 0.0028 -3.4990
H -0.5996 2.0061 -4.2759
C -3.7259 -1.6540 3.6749
H -2.6910 0.7903 5.7704
H -0.8959 3.3552 -0.7552
O -1.3616 -0.0282 1.4809
H 2.6031 0.5236 -1.4117
C 1.1159 -0.2228 -0.0377
H -4.4000 -2.4978 3.6300
C -3.6388 -0.8896 4.8381
C 1.8482 -0.2725 -1.3945
C 0.1035 1.2591 -2.3348
C -0.6558 1.2315 -1.0184
H -1.3286 0.3654 -1.0442
C -0.4518 1.0659 1.4858
H -2.9243 2.4585 -2.7509
H 1.8452 -2.3749 -3.7804
H 3.4632 -3.0232 -3.5387
C -1.4990 2.5038 -1.0817
H 4.7487 -0.5831 -1.9461
C 0.8704 -0.0288 -2.5529
C 4.4830 -1.4197 -1.2968
H -2.3784 2.4616 -0.4407
H 1.4161 -2.6639 1.6157
H 4.6523 -1.1413 -0.2603
H -1.0041 2.0027 1.6074
C -1.9839 0.5181 3.7697
P 2.7303 -1.9219 -1.5355
C -2.0796 -0.2523 2.6139
H -1.6649 3.6587 -2.9308
H 0.4407 -1.0808 0.0136
C -2.7689 0.1890 4.8754
C -2.9533 -1.3411 2.5694
H -1.5686 0.7212 -3.5652
H 3.2568 -1.2993 -3.8803
H 0.8221 2.0893 -2.2868

Structure: CS[C@H]1[C@H](COc2ccccc2)[C@H]2CCC[C@@H]2C[C@@H]1P(C)C

51
C19H29OPS
C -5.2049 -0.9343 -2.0517
H 3.8213 2.5799 0.1670
C 1.5823 -0.8787 0.4536
H 3.2883 0.3210 0.9755
H 1.4468 1.3236 -1.2263
H 3.3152 -0.2378 -0.6893
H 3.4468 2.6236 -1.5485
P 0.7638 -1.5703 -1.0790
H 2.0206 4.4989 -1.2094
C 2.1543 -2.6174 -1.6716
C 2.6623 0.1533 0.0940
C -1.0708 0.9994 0.0438
H -2.5454 1.1698 -1.9806
S 1.3522 -0.1844 3.1325
H -1.1440 -2.4791 0.1400
H 1.7925 -3.2555 -2.4775
C -5.0004 -1.5873 -0.8370
H -4.4622 0.5682 -3.3864
C -3.0314 -0.2581 -0.4389
C 0.8042 3.4222 0.2577
C 1.1262 2.0221 0.7731
C 3.0033 2.6410 -0.5540
H 2.9560 -2.0000 -2.0727
H -5.6851 -2.3586 -0.5141
H 0.3188 -3.4523 0.4419
H 0.0729 3.3633 -0.5509
C -0.0099 1.0685 1.1331
C 1.2792 -1.9150 3.6214
C 2.0432 1.4748 -0.3191
H 2.5534 -3.2475 -0.8736
H 2.0704 -1.7430 0.9180
H -0.2477 -1.0125 1.6138
H 1.8861 -2.5408 2.9697
C 0.5791 -0.3164 1.4791
H -0.6416 0.7559 -0.9299
C 2.1575 3.9166 -0.2999
H -3.7537 -1.7457 0.9140
H -6.0464 -1.1944 -2.6769
H 1.7457 2.1363 1.6726
C -0.2472 -2.8989 -0.3116
O -2.0032 -0.0084 0.4162
H 2.6537 4.5651 0.4207
H 0.3952 4.0807 1.0236
H -0.5132 1.4271 2.0350
H -1.5877 1.9600 -0.0274
C -3.9229 -1.2537 -0.0337
H -0.5602 -3.5906 -1.0937
H 0.2503 -2.2700 3.6228
C -4.3161 0.0538 -2.4468
C -3.2257 0.4009 -1.6494
H 1.6776 -1.9753 4.6313

Structure: CS[C@H]1[C@H](COc2ccccc2)[C@@H]2CCC[C@H]2C[C@@H]1P(C)C

46
C18H25FOS
C -4.2359 -0.3668 3.2090
H -3.3953 -1.1141 -0.0156
H 5.1705 0.6743 -0.8571
H 3.0690 -1.6997 -1.7548
H 1.8130 -1.2408 -4.0377
H 1.1579 2.3809 -1.1468
H 0.3587 -1.2712 2.5400
H 3.9738 0.0316 1.7604
C 3.0451 0.3783 -1.2364
C -5.6108 -0.4538 3.0805
C -5.3652 -1.0000 0.7879
H 1.4575 1.2938 -3.4726
S 1.4062 -1.0102 0.4297
H -0.8118 1.5301 -2.2598
H -3.7713 -0.1186 4.1514
H 3.7349 -0.6302 -2.9573
C 4.3148 0.1998 -0.3778
H -7.2716 -0.8494 1.7368
C 0.7964 0.4623 -3.2100
C -3.4188 -0.6039 2.1008
C -0.0360 0.8149 -1.9772
C 4.0049 0.8118 1.0025
H 2.7245 2.4693 0.4641
C 0.1934 -0.5924 1.7048
H 3.1325 1.3267 -1.7778
C -1.2261 -0.7477 1.2061
H 2.0730 1.5157 1.7857
H 0.0395 1.6730 -0.0093
C -3.9824 -0.9243 0.8687
C -6.2024 -0.7750 1.8587
C 2.9008 -0.7457 -2.2603
C 1.5870 -0.8356 -3.0499
H -6.2372 -0.2692 3.9412
H -1.4392 -0.0375 0.4045
H 0.9301 -1.5607 -2.5660
C 2.6248 1.4500 0.8486
C 1.9007 0.6295 -0.2281
H 4.5497 -0.8603 -0.2817
H -0.5510 -0.0912 -1.6483
H 0.3625 0.4210 2.0642
H 0.1126 0.3403 -4.0519
F -5.9016 -1.3103 -0.4051
O -2.0819 -0.5024 2.3140
H -1.3826 -1.7597 0.8238
H 4.7500 1.5420 1.3135
C 0.7371 1.4251 -0.8155

Structure: Fc1cccc(OCCS[C@]23CCCCC[C@@H]2CCC3)c1

19
C8H7N3O
H -2.6422 -2.1655 1.5965
C -1.9583 -1.2018 -0.2314
C 2.1937 1.8106 -0.5731
O -2.2492 -0.8184 -1.3455
N 1.1076 0.2768 0.9316
C 2.1006 1.1170 0.6252
C 1.1831 1.6075 -1.5064
C 3.1219 1.2888 1.6302
H -0.6713 -1.1499 1.3686
H -3.8393 -2.0204 0.2883
H -0.6611 0.5572 -1.9149
C 0.1408 0.7438 -1.2224
H 1.2085 2.1220 -2.4559
N 3.9588 1.4524 2.4125
H -2.5400 -3.2029 0.1671
C 0.1525 0.1005 0.0222
H 3.0234 2.4748 -0.7571
N -0.8342 -0.7877 0.4438
C -2.7954 -2.2049 0.5206

Structure: CC(=O)Nc1cccc(C#N)n1